# Proton affinities of CCc1cccc(NC(=O)Cc2ccccc2)c1, calculated (isolated molecules, 298.15 K, machine-learned potential, ±3 kJ/mol)

ion formed: atom, proton affinity (kJ/mol)
- CCc1cccc(NC(=[OH+])Cc2ccccc2)c1: O, 922.3